# Electron affinities of radicals, computed (isolated molecules, 298.15 K, from a machine-learned potential, ±2 kJ/mol)

{"radical": "CC(=O)OC(N)CC[NH]", "anion": "CC(=O)OC(N)CC[NH-]", "electron_affinity_kj_per_mol": 113.5}
{"radical": "[NH]Cc1ccc(C(N)=O)s1", "anion": "[NH-]Cc1ccc(C(N)=O)s1", "electron_affinity_kj_per_mol": 148.8}
{"radical": "[CH2]C(=O)OC(N)CCN", "anion": "[CH2-]C(=O)OC(N)CCN", "electron_affinity_kj_per_mol": 196.1}
{"radical": "[CH2]S(=O)(=O)c1c[nH]c(Cl)n1", "anion": "[CH2-]S(=O)(=O)c1c[nH]c(Cl)n1", "electron_affinity_kj_per_mol": 225.8}
{"radical": "[NH]C(=O)c1ccc(CN)s1", "anion": "[NH-]C(=O)c1ccc(CN)s1", "electron_affinity_kj_per_mol": 307.9}
{"radical": "N#C[CH]S(=O)(=O)NCCO", "anion": "N#C[CH-]S(=O)(=O)NCCO", "electron_affinity_kj_per_mol": 315.7}
{"radical": "CS(=O)(=O)C1=C[N]C(Cl)=N1", "anion": "CS(=O)(=O)c1c[n-]c(Cl)n1", "electron_affinity_kj_per_mol": 369.1}
{"radical": "N#CCS(=O)(=O)[N]CCO", "anion": "N#CCS(=O)(=O)[N-]CCO", "electron_affinity_kj_per_mol": 369.7}